Electron affinities of radicals, computed (gas phase, 298.15 K, from a machine-learned potential, ±0.5 kcal/mol)

radical: anion; electron affinity (kcal/mol)
[CH2]C(=O)NC1CC(O)CCC1=O: [CH2-]C(=O)NC1CC(O)CCC1=O; 40.4
CC(=O)[N]C1CC(O)CCC1=O: CC(=O)[N-]C1CC(O)CCC1=O; 68.0
CC(=O)N[C]1CC(O)CCC1=O: CC(=O)N[C-]1CC(O)CCC1=O; 42.2
CC(=O)NC1CC([O])CCC1=O: CC(=O)NC1CC([O-])CCC1=O; 61.8
CC(=O)NC1CC(O)C[CH]C1=O: CC(=O)NC1CC(O)C[CH-]C1=O; 53.9
CN(C)c1cccc(C(=O)[N]C[N+](=O)[O-])c1: CN(C)c1cccc(C(=O)[N-]C[N+](=O)[O-])c1; 82.8
[O]N=Cc1c[nH]nn1: [O-]N=Cc1c[nH]nn1; 46.5
ON=CC1=C[N]N=N1: ON=Cc1c[n-]nn1; 89.5